Computed acidities (isolated molecules, 298.15 K, machine-learned potential, ±2 kJ/mol)

CC(C)c1nc(Br)cc(S(C)(=O)=O)n1

| ion formed | atom | deprotonation enthalpy (kJ/mol) |
| --- | --- | --- |
| [CH2-]S(=O)(=O)c1cc(Br)nc(C(C)C)n1 | C | 1474 |

C#CCc1ccc(OC)cc1

| ion formed | atom | deprotonation enthalpy (kJ/mol) |
| --- | --- | --- |
| [C-]#CCc1ccc(OC)cc1 | C | 1572 |

CC(=O)OC1CCCC([N+](=O)[O-])O1

| ion formed | atom | deprotonation enthalpy (kJ/mol) |
| --- | --- | --- |
| CC(=O)OC1CCC[C-]([N+](=O)[O-])O1 | C | 1466 |
| [CH2-]C(=O)OC1CCCC([N+](=O)[O-])O1 | C | 1503 |